## Tautomers, computed (gas phase, 298.15 K, ±1.7 kJ/mol)

tautomer A	tautomer B	ΔH (A to B) (kJ/mol)	ΔG (A to B) (kJ/mol)
N#Cc1cccnc1S	N#Cc1ccc[nH]c1=S	12.2	13.1
N#Cc1ncccc1O	N#CC1=NC=CCC1=O	108.6	104.5
N#Cc1ncccc1S	N#CC1=NC=CCC1=S	131.8	130.4
NCc1cccnc1O	NCc1ccc[nH]c1=O	-4.2	-4.1
NCc1cccnc1S	NCc1ccc[nH]c1=S	-2.6	-0.1
Nc1cccnc1N	N=c1[nH]cccc1N	51.1	51.1
Nc1ncccc1CO	N=c1[nH]cccc1CO	52.0	52.8
O=Cc1cccnc1O	O=Cc1ccc[nH]c1=O	7.6	4.0
O=Cc1cccnc1O	O=CC1C=CC=NC1=O	125.5	119.1
O=Cc1cccnc1S	OC=C1C=CC=NC1=S	47.1	49.5
O=Cc1cccnc1S	O=CC1C=CC=NC1=S	133.2	129.1
O=Cc1cccnc1S	O=Cc1ccc[nH]c1=S	5.6	3.7
OCc1cccnc1O	O=c1[nH]cccc1CO	-11.4	-8.9
OCc1ncccc1S	OCC1=NC=CCC1=S	113.8	113.7
Oc1cccnc1O	O=c1[nH]cccc1O	-16.1	-15.4
Oc1cccnc1O	O=C1CC=CN=C1O	83.0	80.5
Oc1cccnc1O	O=C1CC=CNC1=O	55.2	50.5